Heats of reaction (computed, gas phase, 298.15 K, machine-learned potential, ±3 kJ/mol)

| reaction | type | heat of reaction (kJ/mol) | Gibbs energy of reaction (kJ/mol) |
| --- | --- | --- | --- |
| CC#CCC(=O)C(O)O + ClCl → CC#CCC(=O)C(O)(O)Cl + Cl | chlorination of a saturated carbon | -140 | -136 |
| CC#CCC(=O)C(O)O + C → C#CCC(=O)C(O)O + CC | exchange of groups with methane | 31 | 31 |
| CC#CCC(=O)C(O)O + ClCl → O=C(CC#CCCl)C(O)O + Cl | chlorination of a saturated carbon | -100 | -96 |
| CC#CCC(=O)C(O)O + CO → CC#CCC(O)(OC)C(O)O | addition of methanol to the carbonyl group | -51 | 7 |
| CC#CCC(=O)C(O)O + C#N → CC#CCC(O)(C#N)C(O)O | addition of hydrogen cyanide to the carbonyl group | -59 | -9 |
| CC#CCC(=O)C(O)O + NO → CC#CCC(=NO)C(O)O + O | oxime formation | -44 | -37 |
| CC#CCC(=O)C(O)O + C → C#CC + CCC(=O)C(O)O | exchange of groups with methane | 18 | 16 |
| CC#CCC(=O)C(O)O + O → CC#CCC(O)(O)C(O)O | hydration of the carbonyl group | -44 | 7 |
| C=CCOC=CCCl + Cl → C=CCOC(Cl)CCCl | addition of hydrogen chloride to the C=C bond | -71 | -26 |
| C=CCOC=CCCl + Br → CC(Br)COC=CCCl | addition of hydrogen bromide to the C=C bond | -84 | -39 |
| C=CCOC=CCCl + Br → C=CCOC(Br)CCCl | addition of hydrogen bromide to the C=C bond | -78 | -33 |
| C=CCOC=CCCl + C=CC=C → ClCC=COCC1CC=CCC1 | Diels-Alder reaction with 1,3-butadiene | -173 | -110 |
| C=CCOC=CCCl + ClCl → C=CCOC=CC(Cl)Cl + Cl | chlorination of a saturated carbon | -112 | -110 |
| C=CCOC=CCCl + O → OCCCOC=CCCl | addition of water to the C=C bond | -43 | 3 |
| C=CCOC=CCCl + C=CC=C → C=CCOC1CC=CCC1CCl | Diels-Alder reaction with 1,3-butadiene | -165 | -102 |
| C=CCOC=CCCl + ClCl → C=CC(Cl)OC=CCCl + Cl | chlorination of a saturated carbon | -129 | -127 |
| CCCN(C)C(C)=O + C → CC + CCN(C)C(C)=O | exchange of groups with methane | 12 | 7 |
| CCCN(C)C(C)=O + ClCl → CCC(Cl)N(C)C(C)=O + Cl | chlorination of a saturated carbon | -138 | -133 |
| CCCN(C)C(C)=O + O → CC(=O)O + CCCNC | hydrolysis of the C(=O)-N bond | 24 | 16 |
| CCCN(C)C(C)=O + C → CC(=O)N(C)C + CCC | exchange of groups with methane | 20 | 9 |
| CCCN(C)C(C)=O + ClCl → CCCN(C)C(=O)CCl + Cl | chlorination of a saturated carbon | -105 | -102 |
| N#CC(F)CC(F)F + ClCl → N#CC(F)(Cl)CC(F)F + Cl | chlorination of a saturated carbon | -99 | -95 |
| N#CC(F)CC(F)F + C → CC(F)C#N + CC(F)F | exchange of groups with methane | -3 | -11 |
| N#CC(F)CC(F)F + C → CCC(F)F + N#CCF | exchange of groups with methane | 20 | 11 |
| N#CC(F)CC(F)F + ClCl → N#CC(F)CC(F)(F)Cl + Cl | chlorination of a saturated carbon | -116 | -112 |
| N#CC(F)CC(F)F + O → NC(=O)C(F)CC(F)F | addition of water to the C≡N bond | -103 | -56 |
| ClCOCC1CC1 + ClCl → ClCOC(Cl)C1CC1 + Cl | chlorination of a saturated carbon | -139 | -137 |
| ClCOCC1CC1 + C → CC1CC1 + COCCl | exchange of groups with methane | 24 | 14 |
| ClCOCC1CC1 + ClCl → ClC(Cl)OCC1CC1 + Cl | chlorination of a saturated carbon | -119 | -118 |
| ClCOCC1CC1 + O → OCOCC1CC1 + Cl | exchange of chlorine for hydroxyl | 7 | 8 |
| ClCOCC1CC1 + [H][H] → CCCCOCCl | opening of the three-membered ring with hydrogen | -151 | -119 |
| ClCOCC1CC1 + [H][H] → CC(C)COCCl | opening of the three-membered ring with hydrogen | -159 | -128 |
| COC(NF)C(=O)O + C → CC(=O)O + COCNF | exchange of groups with methane | -5 | -16 |
| COC(NF)C(=O)O + CN → CNC(=O)C(NF)OC + O | condensation of the acid with methylamine | -56 | -52 |
| COC(NF)C(=O)O + ClCl → O=C(O)C(NF)OCCl + Cl | chlorination of a saturated carbon | -128 | -125 |
| COC(NF)C(=O)O → COCNF + O=C=O | loss of carbon dioxide | -43 | -88 |
| COC(NF)C(=O)O + CO → COC(=O)C(NF)OC + O | esterification with methanol | -24 | -19 |
| COC(NF)C(=O)O + C → COC(C)NF + O=CO | exchange of groups with methane | 7 | -2 |
| COC(NF)C(=O)O + ClCl → COC(Cl)(NF)C(=O)O + Cl | chlorination of a saturated carbon | -131 | -126 |
| COC1CC(Br)CO1 → COC1CC=CO1 + Br | loss of hydrogen bromide | 57 | 13 |
| COC1CC(Br)CO1 → COC1C=CCO1 + Br | loss of hydrogen bromide | 71 | 27 |
| COC1CC(Br)CO1 + N → COC1CC(N)CO1 + Br | exchange of bromine for amino | 14 | 18 |
| COC1CC(Br)CO1 + ClCl → COC1CC(Cl)(Br)CO1 + Cl | chlorination of a saturated carbon | -111 | -106 |
| COC1CC(Br)CO1 + ClCl → COC1CC(Br)C(Cl)O1 + Cl | chlorination of a saturated carbon | -138 | -134 |
| COC1CC(Br)CO1 + Cl → COC1CC(Cl)CO1 + Br | exchange of bromine for chlorine | 7 | 9 |
| C=Cc1cncc(N)c1 + Br → Nc1cncc(CCBr)c1 | addition of hydrogen bromide to the C=C bond | -63 | -19 |
| C=Cc1cncc(N)c1 + Cl → CC(Cl)c1cncc(N)c1 | addition of hydrogen chloride to the C=C bond | -60 | -14 |
| C=Cc1cncc(N)c1 + Br → CC(Br)c1cncc(N)c1 | addition of hydrogen bromide to the C=C bond | -69 | -23 |
| C=Cc1cncc(N)c1 + O[N+](=O)[O-] → C=Cc1cc(N)cnc1[N+](=O)[O-] + O | nitration of the aromatic ring with nitric acid | -113 | -107 |
| C=Cc1cncc(N)c1 + Cl → Nc1cncc(CCCl)c1 | addition of hydrogen chloride to the C=C bond | -53 | -10 |
| C=Cc1cncc(N)c1 + O[N+](=O)[O-] → C=Cc1cncc(N)c1[N+](=O)[O-] + O | nitration of the aromatic ring with nitric acid | -111 | -102 |
| C=Cc1cncc(N)c1 + C → C=C + Cc1cncc(N)c1 | exchange of groups with methane | 29 | 23 |
| C=Cc1cncc(N)c1 + [H][H] → CCc1cncc(N)c1 | hydrogenation of the C=C bond | -118 | -82 |
| CC1CCCC1C + ClCl → CC1CCCC1(C)Cl + Cl | chlorination of a saturated carbon | -143 | -140 |
| CC1CCCC1C + ClCl → CC1CCCC1CCl + Cl | chlorination of a saturated carbon | -121 | -120 |
| CC(=O)CSCC#N + C → C#N + CCSCC(C)=O | exchange of groups with methane | 27 | 25 |
| CC(=O)CSCC#N + O → CC(O)(O)CSCC#N | hydration of the carbonyl group | -34 | 17 |
| CC(=O)CSCC#N + OO → CC(=O)CS(=O)CC#N + O | oxidation of the sulfur atom with hydrogen peroxide | -212 | -205 |
| CC(=O)CSCC#N + NO → CC(CSCC#N)=NO + O | oxime formation | -49 | -43 |
| CC(=O)CSCC#N + C#N → CC(O)(C#N)CSCC#N | addition of hydrogen cyanide to the carbonyl group | -42 | 8 |
| CC(=O)CSCC#N + ClCl → CC(=O)CSC(Cl)C#N + Cl | chlorination of a saturated carbon | -92 | -89 |
| CC(=O)CSCC#N + O → CC(=O)CSCC(N)=O | addition of water to the C≡N bond | -82 | -33 |
| CC(=O)CSCC#N + [H][H] → CC(O)CSCC#N | hydrogenation of the C=O bond | -63 | -23 |
| CC(=O)NCC(=O)OO + C → CC(=O)OO + CNC(C)=O | exchange of groups with methane | 7 | -6 |
| CC(=O)NCC(=O)OO + CSC → CC(=O)NCC(=O)O + CS(C)=O | oxidation of dimethyl sulfide by the hydroperoxide | -207 | -207 |
| CC(=O)NCC(=O)OO + O → CC(=O)O + NCC(=O)OO | hydrolysis of the C(=O)-N bond | 17 | 12 |
| CC(=O)NCC(=O)OO + [H][H] → CC(=O)NCC(=O)O + O | reduction of the hydroperoxide with hydrogen | -335 | -345 |
| CC(=O)NCC(=O)OO + ClCl → CC(=O)NC(Cl)C(=O)OO + Cl | chlorination of a saturated carbon | -110 | -107 |
| CC(=O)NCC(=O)OO + ClCl → O=C(CCl)NCC(=O)OO + Cl | chlorination of a saturated carbon | -110 | -105 |
| OCC1OC1C(F)F + C → CC1OC1CO + FCF | exchange of groups with methane | 18 | 12 |
| OCC1OC1C(F)F + ClCl → OCC1OC1(Cl)C(F)F + Cl | chlorination of a saturated carbon | -114 | -113 |
| OCC1OC1C(F)F + C → CC1OC1C(F)F + CO | exchange of groups with methane | 22 | 12 |
| OCC1OC1C(F)F + ClCl → OCC1(Cl)OC1C(F)F + Cl | chlorination of a saturated carbon | -128 | -126 |
| OCC1OC1C(F)F → C=C1OC1C(F)F + O | loss of water | 69 | 21 |
| OCC1OC1C(F)F + O → OCC(O)C(O)C(F)F | opening of the epoxide with water | -98 | -52 |
| OCC1OC1C(F)F → O=CC1OC1C(F)F + [H][H] | loss of hydrogen from the alcohol | 93 | 55 |